# Computed isomers (gas phase, 298.15 K)

## C4H7N3O4 (±0.009 eV)

isomer: relative enthalpy (eV)
CC(=O)NC/C(=N\O)[N+](=O)[O-]: 0.000
CC(=O)NC/C(=N/O)[N+](=O)[O-]: 0.136

## C9H10FNO (±0.01 eV)

CO[N@@]1C[C@H]1c1ccc(F)cc1: 0.079
CO[N@@]1C[C@@H]1c1ccc(F)cc1: 0.000

## C12H18O2 (±0.03 eV)

CC(=O)C[C@@H]1CC[C@@H](C2CCC2)C1=O: 0.478
CO[C@@](O)(CC(C)C)c1ccccc1: 0.000
Cc1ccc([C@@H](CO)CCCO)cc1: 0.088
COc1ccc(C[C@@H](O)C(C)C)cc1: 0.197

## C12H17OP (±0.01 eV)

COc1ccc(/C=C(/C)P(C)C)cc1: 0.057
COc1ccc(/C=C(\C)P(C)C)cc1: 0.000

## C11H14O2S (±0.01 eV)

C=C[C@@H](CO)OC/C=C\c1cccs1: 0.082
C=C[C@@H](CO)OC/C=C/c1cccs1: 0.000

## C11H7ClN2 (±0.03 eV)

N#Cc1ccc(-c2ccc(Cl)cc2)[nH]1: 0.000
N#Cc1ccc(-c2ccc(Cl)[nH]2)cc1: 0.117